Conformers of C=C[C@@H](OC/C=C/CN)C(C)C, computed (gas phase, atoms numbered as in the SMILES, hydrogens last, ±0.004 eV):

conformer: shape | energy above the lowest (eV)
1: C1-C2-C3-O4 -7°; C2-C3-O4-C5 -86°; C3-O4-C5-C6 -76°; O4-C5-C6-C7 120°; C6-C7-C8-N9 1° | 0.000
2: C1-C2-C3-O4 118°; C2-C3-O4-C5 -73°; C3-O4-C5-C6 179°; O4-C5-C6-C7 -2°; C6-C7-C8-N9 115° | 0.003
3: C1-C2-C3-O4 118°; C2-C3-O4-C5 -74°; C3-O4-C5-C6 178°; O4-C5-C6-C7 121°; C6-C7-C8-N9 122° | 0.005
4: C1-C2-C3-O4 127°; C2-C3-O4-C5 -74°; C3-O4-C5-C6 177°; O4-C5-C6-C7 -4°; C6-C7-C8-N9 -8° | 0.034
5: C1-C2-C3-O4 -16°; C2-C3-O4-C5 -80°; C3-O4-C5-C6 177°; O4-C5-C6-C7 -127°; C6-C7-C8-N9 -3° | 0.035